## Bond dissociation enthalpies of C=C(S)C1CC1 (calculated, gas phase, 298.15 K, from a machine-learned potential, ±0.4 kcal/mol)

{"bond": "C-S", "radicals_formed": "C=[C]C1CC1 + sulfanyl radical, [SH]", "bond_dissociation_enthalpy_kcal_per_mol": 83.9}
{"bond": "C-C", "radicals_formed": "C=[C]S + [CH]1CC1", "bond_dissociation_enthalpy_kcal_per_mol": 105.4}
{"bond": "C-H", "radicals_formed": "[CH]=C(S)C1CC1 + hydrogen atom, [H]", "bond_dissociation_enthalpy_kcal_per_mol": 111.6}
{"bond": "S-H", "radicals_formed": "C=C([S])C1CC1 + hydrogen atom, [H]", "bond_dissociation_enthalpy_kcal_per_mol": 81.5}
{"bond": "C-H", "radicals_formed": "C=C(S)[C]1CC1 + hydrogen atom, [H]", "bond_dissociation_enthalpy_kcal_per_mol": 96.8}
{"bond": "C-H", "radicals_formed": "C=C(S)C1[CH]C1 + hydrogen atom, [H]", "bond_dissociation_enthalpy_kcal_per_mol": 108.9}